# Tautomers (computed, gas phase, 298.15 K, machine-learned potential, ±0.5 kcal/mol)

| tautomer A | tautomer B | ΔH (A to B) (kcal/mol) | ΔG (A to B) (kcal/mol) | B at equilibrium (%) |
| --- | --- | --- | --- | --- |
| c1cc2nnnc-2c[nH]1 | c1cc2nn[nH]c2cn1 | -11.3 | -11.3 | >99 |
| c1cc2[nH]nnc2cn1 | c1cc2nn[nH]c2cn1 | 1.0 | 1.0 | 15 |
| c1cc2n[nH]nc2cn1 | c1cc2nn[nH]c2cn1 | 0.1 | -0.1 | 52 |
| O=P(O)(O)Oc1cccc(C=C(O)O)c1 | O=C(O)Cc1cccc(OP(=O)(O)O)c1 | -19.8 | -19.0 | >99 |
| CN(C)C1=CC(c2ccccc2)C(=S)C=C1 | CN(C)c1ccc(S)c(-c2ccccc2)c1 | -25.9 | -26.7 | >99 |
| C#CCN=C(O)C[N+](=O)[O-] | C#CCNC(=O)C[N+](=O)[O-] | -13.4 | -13.8 | >99 |
| C#CCNC(O)=C[N+](=O)[O-] | C#CCNC(=O)C[N+](=O)[O-] | -8.6 | -9.7 | >99 |
| C#CCN=C(O)C=[N+]([O-])O | C#CCNC(=O)C[N+](=O)[O-] | -18.9 | -19.6 | >99 |
| C#CCNC(O)=C=[N+]([O-])O | C#CCNC(=O)C[N+](=O)[O-] | -60.0 | -59.7 | >99 |
| N#Cc1cccc(C(O)=CF)c1 | N#Cc1cccc(C(=O)CF)c1 | -7.3 | -7.7 | >99 |